Bond dissociation enthalpy by substituent (calculated, gas phase, 298.15 K, ±3 kJ/mol):

{"substituent": "cyclopropyl", "molecule": "NC(=O)c1c[nH]c2cc(C3CC3)ccc12", "product": "NC(=O)c1[c][nH]c2cc(C3CC3)ccc12 + [H]", "bond_dissociation_enthalpy_kj_per_mol": 494.8}
{"substituent": "methylsulfonyl", "molecule": "CS(=O)(=O)c1ccc2c(C(N)=O)c[nH]c2c1", "product": "CS(=O)(=O)c1ccc2c(C(N)=O)[c][nH]c2c1 + [H]", "bond_dissociation_enthalpy_kj_per_mol": 495.9}
{"substituent": "ethynyl", "molecule": "C#Cc1ccc2c(C(N)=O)c[nH]c2c1", "product": "C#Cc1ccc2c(C(N)=O)[c][nH]c2c1 + [H]", "bond_dissociation_enthalpy_kj_per_mol": 496.4}
{"substituent": "carboxy", "molecule": "NC(=O)c1c[nH]c2cc(C(=O)O)ccc12", "product": "NC(=O)c1[c][nH]c2cc(C(=O)O)ccc12 + [H]", "bond_dissociation_enthalpy_kj_per_mol": 496.1}
{"substituent": "aminomethyl", "molecule": "NCc1ccc2c(C(N)=O)c[nH]c2c1", "product": "NCc1ccc2c(C(N)=O)[c][nH]c2c1 + [H]", "bond_dissociation_enthalpy_kj_per_mol": 495.7}
{"substituent": "chloro", "molecule": "NC(=O)c1c[nH]c2cc(Cl)ccc12", "product": "NC(=O)c1[c][nH]c2cc(Cl)ccc12 + [H]", "bond_dissociation_enthalpy_kj_per_mol": 495.8}
{"substituent": "H", "molecule": "NC(=O)c1c[nH]c2ccccc12", "product": "NC(=O)c1[c][nH]c2ccccc12 + [H]", "bond_dissociation_enthalpy_kj_per_mol": 496.4}
{"substituent": "carbamoyl", "molecule": "NC(=O)c1ccc2c(C(N)=O)c[nH]c2c1", "product": "NC(=O)c1ccc2c(C(N)=O)[c][nH]c2c1 + [H]", "bond_dissociation_enthalpy_kj_per_mol": 494.9}